Bonds broken and formed (calculated, isolated molecules, 298.15 K, bond dissociation enthalpies in kJ/mol, ±2 kJ/mol)

CN(C)CCCCC(=O)O + hydrogen peroxide (OO) -> O=C(O)O + CN(C)CCCCO: ΔH -271 kJ/mol
  broken: C-C in CN(C)CCCCC(=O)O 393, O-O in hydrogen peroxide (OO) 210
  formed: C-O in O=C(O)O 465, C-O in CN(C)CCCCO 409